# Conformers of CC(=O)OC1=CCC[C@H]1[N+](=O)[O-], calculated (gas phase, atoms numbered as in the SMILES, hydrogens last, ±0.1 kcal/mol)

conformer	shape	energy above the lowest (kcal/mol)
1	C1-C2-O4-C5 170°; C2-O4-C5-C6 134°; C8-C9-N10-O11 20°	0.00
2	C1-C2-O4-C5 -178°; C2-O4-C5-C6 -1°; C8-C9-N10-O11 45°	0.92
3	C1-C2-O4-C5 175°; C2-O4-C5-C6 -175°; C8-C9-N10-O11 104°	1.96